Enthalpies of isomers of C5H11N3O2S (computed, gas phase, 298.15 K, ±2 kJ/mol)

| isomer | ΔH relative to the lowest isomer listed (kJ/mol) |
| --- | --- |
| CC(=O)NCNC(=O)NCS | 0.0 |
| CSCNC(=O)NCC(N)=O | 4.8 |
| CSCNC(=O)[C@@H](N)C(N)=O | 8.0 |
| CC(=O)N[C@@H](N)C(=O)NCS | 14.9 |
| CC(=O)NCNC(=O)[C@@H](N)S | 25.0 |
| CS[C@@H](N)C(=O)NCC(N)=O | 26.3 |
| CS(=O)(=O)C[C@@](N)(C#N)CN | 174.6 |
| COC(=O)NC(=S)NN(C)C | 175.1 |
| CS(=O)(=O)[C@@](N)(C#N)CCN | 189.2 |
| CN(C)CNS(=O)(=O)CC#N | 221.4 |
| CC(C)(C)NC(=S)N[N+](=O)[O-] | 394.5 |
| CSN1CCN([N+](=O)[O-])CC1 | 488.0 |